Computed forces (±9 meV/Å), one bond to hydrogen stretched or pressed. Atoms in the order of the SMILES, hydrogens last

molecule,bond,relaxed length (Å),length (Å),"force on H, away from its neighbour (meV/Å)",energy above the relaxed shape (meV)
COCBCC1CCC1,B4–H15,1.197,1.556,-3544,849
COCC(=O)N=[N+]=[N-],C1–H9,1.085,0.998,3804,151